# Electron affinities of radicals, computed (gas phase, 298.15 K, machine-learned potential, ±2 kJ/mol)

radical: anion; electron affinity (kJ/mol)
C#CC[N]C(=O)OCC: C#CC[N-]C(=O)OCC; 283
[C]#CCNC(=O)OCC: [C-]#CCNC(=O)OCC; 321